**Electron affinities of radicals, computed (gas phase, 298.15 K, ±0.5 kcal/mol)**

radical: anion | electron affinity (kcal/mol)
- C=C(C)[CH]C(=O)N=Cc1ccc(C)cc1: C=C(C)[CH-]C(=O)N=Cc1ccc(C)cc1 | 48.7
- C=CC=NC(=O)[CH]Br: C=CC=NC(=O)[CH-]Br | 57.0
- C=CC=NC(=O)[CH]C(C)C: C=CC=NC(=O)[CH-]C(C)C | 48.3
- C=C[CH]C(=O)N=C: C=C[CH-]C(=O)N=C | 49.4